## Bond lengths and angles of CC(=O)N1C[C@@H](N(C)c2cccc(C#N)c2)C[C@@H](CCO)[C@@H]1C=O, calculated (gas phase, atoms numbered as in the SMILES, hydrogens last)

| bond | length (Å) |
| --- | --- |
| C1-C2 | 1.508 |
| C2=O3 | 1.222 |
| C2-N4 | 1.375 |
| N4-C5 | 1.455 |
| C5-C6 | 1.534 |
| C6-N7 | 1.464 |
| N7-C8 | 1.452 |
| N7-C9 | 1.400 |
| C9:C10 | 1.403 |
| C10:C11 | 1.392 |
| C11:C12 | 1.384 |
| C12:C13 | 1.397 |
| C13-C14 | 1.436 |
| C14#N15 | 1.158 |
| C13:C16 | 1.391 |
| C6-C17 | 1.526 |
| C17-C18 | 1.536 |
| C18-C19 | 1.531 |
| C19-C20 | 1.520 |
| C20-O21 | 1.418 |
| C18-C22 | 1.540 |
| C22-C23 | 1.516 |
| C23=O24 | 1.209 |
| C22-N4 | 1.464 |
| C16:C9 | 1.404 |

| angle | value (degrees) |
| --- | --- |
| C1-C2-O3 | 121.7 |
| C1-C2-N4 | 117.7 |
| O3-C2-N4 | 120.6 |
| C2-N4-C5 | 120.8 |
| C2-N4-C22 | 116.1 |
| C5-N4-C22 | 112.6 |
| N4-C5-C6 | 108.8 |
| C5-C6-N7 | 112.5 |
| C5-C6-C17 | 110.5 |
| N7-C6-C17 | 113.2 |
| C6-N7-C8 | 115.6 |
| C6-N7-C9 | 116.8 |
| C8-N7-C9 | 116.2 |
| N7-C9-C10 | 122.0 |